## Enthalpies of isomers (computed, gas phase, 298.15 K)

### C16H20N4S2 (±0.014 eV)

isomer,ΔH relative to the lowest isomer listed (eV)
NNc1cccc2cc(S[C@H]3CC[C@H]4SCC[C@H]4C3)nnc12,0.000
NNc1cccc2cc(S[C@H]3CC[C@@H]4SCC[C@H]4C3)nnc12,0.007
NNc1cccc2cc(S[C@H]3CC[C@@H]4SCC[C@@H]4C3)nnc12,0.044
NNc1cccc2cc(S[C@H]3CC[C@H]4SCC[C@@H]4C3)nnc12,0.056

### C5H6ClNO2 (±0.018 eV)

isomer,ΔH relative to the lowest isomer listed (eV)
NC(=O)/C=C/[C@H](Cl)C=O,0.000
O=C(CCl)/N=C\[C@H]1CO1,1.478
O=[N+]([O-])CC=C=CCCl,3.983

### C7H12N2 (±0.018 eV)

isomer,ΔH relative to the lowest isomer listed (eV)
CC[C@]1(C#N)NC[C@H]1C,0.000
CC(C)[N@]1C[C@H]1CC#N,0.252
N/C=C/C=C/C=C/CN,0.406

### C8H10ClN (±0.02 eV)

isomer,ΔH relative to the lowest isomer listed (eV)
CCc1cc(C)cc(Cl)n1,0.000
CC(C)c1ncccc1Cl,0.215
CC(C)c1cccnc1Cl,0.226

### C13H14N2O (±0.011 eV)

isomer,ΔH relative to the lowest isomer listed (eV)
CC(=O)CN(C)/C=C/c1ccc(C#N)cc1,0.000
CC(=O)CN(C)/C=C\c1ccc(C#N)cc1,0.129

### C3H7BrOSi (±0.007 eV)

isomer,ΔH relative to the lowest isomer listed (eV)
[SiH3]/C=C/OCBr,0.000
[SiH3]/C=C\OCBr,0.064